Electron affinities of radicals, calculated (isolated molecules, 298.15 K, ±0.4 kcal/mol)

radical: anion | electron affinity (kcal/mol)
[C]#CC=CC=C=O: [C-]#CC=CC=C=O | 69.7
O=C(O)[CH]NCC1CC1: O=C(O)[CH-]NCC1CC1 | 26.5
O=C(O)[N]O: O=C(O)[N-]O | 55.1
CC(C)[C]1CCOC1=O: CC(C)[C-]1CCOC1=O | 37.3
FCNC[S]: FCNC[S-] | 53.2
CC(=CN(C)C)C[O]: CC(=CN(C)C)C[O-] | 44.4